Electron affinities of radicals, computed (isolated molecules, 298.15 K, ±0.5 kcal/mol)

{"radical": "Nc1ccc([S])o1", "anion": "Nc1ccc([S-])o1", "electron_affinity_kcal_per_mol": 40.6}
{"radical": "[O]CC1CCSCC1", "anion": "[O-]CC1CCSCC1", "electron_affinity_kcal_per_mol": 48.7}
{"radical": "CSCC(C[O])CO", "anion": "CSCC(C[O-])CO", "electron_affinity_kcal_per_mol": 65.8}